**Electron affinities of radicals (computed, gas phase, 298.15 K, ±0.6 kcal/mol)**

{"radical": "O=C(O)[CH]Cc1cccc(-c2cccs2)c1", "anion": "O=C(O)[CH-]Cc1cccc(-c2cccs2)c1", "electron_affinity_kcal_per_mol": 45.9}
{"radical": "O=C(O)[CH]Cc1cccc(-c2ccccc2)c1", "anion": "O=C(O)[CH-]Cc1cccc(-c2ccccc2)c1", "electron_affinity_kcal_per_mol": 46.3}
{"radical": "O=C(O)[CH]Cc1cccc(B(O)O)c1", "anion": "O=C(O)[CH-]Cc1cccc(B(O)O)c1", "electron_affinity_kcal_per_mol": 46.3}
{"radical": "[O]B(O)c1cccc(CCC(=O)O)c1", "anion": "O=C(O)CCc1cccc(B([O-])O)c1", "electron_affinity_kcal_per_mol": 77.4}
{"radical": "[O]C(=O)CCc1cccc(-c2ccccc2)c1", "anion": "O=C([O-])CCc1cccc(-c2ccccc2)c1", "electron_affinity_kcal_per_mol": 83.5}
{"radical": "[O]C(=O)CCc1cccc(-c2cccs2)c1", "anion": "O=C([O-])CCc1cccc(-c2cccs2)c1", "electron_affinity_kcal_per_mol": 84.3}
{"radical": "[O]C(=O)CCc1cccc(B(O)O)c1", "anion": "O=C([O-])CCc1cccc(B(O)O)c1", "electron_affinity_kcal_per_mol": 90.5}